## Calculated enthalpies of isomers (isolated molecules, 298.15 K)

### C3H8FPS (±1.2 kJ/mol)

| isomer | ΔH relative to the lowest isomer listed (kJ/mol) |
| --- | --- |
| CS[P@H]CCF | 0 |
| CSC[P@H]CF | 55 |

### C8H11BS (±1.9 kJ/mol)

| isomer | ΔH relative to the lowest isomer listed (kJ/mol) |
| --- | --- |
| Cc1ccc(CBS)cc1 | 0 |
| Cc1ccc(BCS)cc1 | 73 |
| B(CC1CC1)c1cccs1 | 181 |

### C12H14FN5O4S (±4 kJ/mol)

| isomer | ΔH relative to the lowest isomer listed (kJ/mol) |
| --- | --- |
| COCC(=O)Nc1cc(N)c(S(=O)(=O)Nc2ncc[nH]2)cc1F | 0 |
| C=C[C@]1([C@H](C(=O)S(C)(=O)=O)n2nnnc2F)C[C@]2(/C=N/O)C[C@@H]21 | 606 |